## Calculated tautomeric equilibria (isolated molecules, 298.15 K, ±0.03 eV)

tautomer A: tautomer B; ΔH (A to B) (eV); ΔG (A to B) (eV)
Nc1ccc(S)o1: NC1=CCC(=S)O1; 0.106; 0.124
Nc1ccc(S)o1: N=C1CC=C(S)O1; 0.173; 0.176
Nc1ccc(S)o1: N=C1CCC(=S)O1; -0.231; -0.225
COC(=O)c1ccc(OC(C)=O)cc1C: C=C(O)Oc1ccc(C(=O)OC)c(C)c1; 1.061; 1.082
CC(=O)Oc1cccc(C=CCC=O)c1: C=C(O)Oc1cccc(C=CC=CO)c1; 1.189; 1.231
CC(=O)Oc1cccc(C=CCC=O)c1: C=C(O)Oc1cccc(C=CCC=O)c1; 1.046; 1.072
CC(=O)Oc1cccc(C=CCC=O)c1: CC(=O)Oc1cccc(C=CC=CO)c1; 0.123; 0.148